Calculated conformers of O=C(Nc1nnncc1/N=C/c1ncco1)c1ccccn1 (isolated molecules, atoms numbered as in the SMILES, hydrogens last, from a machine-learned potential, ±0.1 kcal/mol)

{"conformer": "1", "shape": "O1-C2-N3-C4 -6°; C2-N3-C4-N5 -133°; C8-C9-N10-C11 63°; N10-C11-C12-N13 179°; O1-C2-C17-C18 -5°", "energy_above_the_lowest_kcal_per_mol": 0.00}
{"conformer": "2", "shape": "O1-C2-N3-C4 9°; C2-N3-C4-N5 142°; C8-C9-N10-C11 144°; N10-C11-C12-N13 179°; O1-C2-C17-C18 3°", "energy_above_the_lowest_kcal_per_mol": 1.66}
{"conformer": "3", "shape": "O1-C2-N3-C4 -4°; C2-N3-C4-N5 -133°; C8-C9-N10-C11 64°; N10-C11-C12-N13 1°; O1-C2-C17-C18 -6°", "energy_above_the_lowest_kcal_per_mol": 1.98}
{"conformer": "4", "shape": "O1-C2-N3-C4 -3°; C2-N3-C4-N5 -10°; C8-C9-N10-C11 43°; N10-C11-C12-N13 -179°; O1-C2-C17-C18 1°; hydrogen bond N3-H···N22 2.11 Å", "energy_above_the_lowest_kcal_per_mol": 2.79}